**Calculated bond lengths and angles (isolated molecules, atoms numbered as in the SMILES, hydrogens last)**

FCC[C@@H](F)c1ccco1

bond: length (Å)
F1-C2: 1.392
C2-C3: 1.508
C3-C4: 1.515
C4-F5: 1.401
C4-C6: 1.480
C6:C7: 1.357
C7:C8: 1.431
C8:C9: 1.355
C9:O10: 1.358
O10:C6: 1.363
C2-H11: 1.088
C2-H12: 1.088
C3-H13: 1.091
C3-H14: 1.090
C4-H15: 1.089
C7-H16: 1.076
C8-H17: 1.075
C9-H18: 1.074

angle: value (degrees)
F1-C2-C3: 109.4
C2-C3-C4: 112.1
C3-C4-F5: 107.8
C3-C4-C6: 113.3
F5-C4-C6: 109.6
C4-C6-C7: 132.6
C4-C6-O10: 117.2
C7-C6-O10: 110.2
C6-C7-C8: 106.3
C7-C8-C9: 105.9
C8-C9-O10: 110.8
C9-O10-C6: 106.7

FCC[SiH3]

bond: length (Å)
F1-C2: 1.392
C2-C3: 1.507
C3-Si4: 1.875
C2-H5: 1.090
C2-H6: 1.090
C3-H7: 1.092
C3-H8: 1.091
Si4-H9: 1.477
Si4-H10: 1.474
Si4-H11: 1.477

angle: value (degrees)
F1-C2-C3: 110.3
C2-C3-Si4: 113.3